## Isomers of C15H24N2O2 (computed, isolated molecules, 298.15 K, from a machine-learned potential, ±0.3 kcal/mol)

{"isomer": "CC(C)[C@]1(C#CCN)CCC[C@H](C(=O)CC(N)=O)C1", "relative_enthalpy_kcal_per_mol": 0.0}
{"isomer": "CC(C)[C@]1(C#CCN)CCC[C@@H](C(=O)CC(N)=O)C1", "relative_enthalpy_kcal_per_mol": 2.0}